# Enthalpies of homolysis (calculated, gas phase, 298.15 K, ±2 kJ/mol)

## C#CC=C=CCS(C)=O

bond	radicals formed	enthalpy of homolysis (kJ/mol)
C-H	[C]#CC=C=CCS(C)=O + [H]	545.4
C-C	[C]#C + [CH]=C=CCS(C)=O	479.4
C-H	C#CC=C=CCS([CH2])=O + [H]	427.1
C-H	C#CC=C=C[CH]S(C)=O + [H]	369.4
C-H	C#CC=C=[C]CS(C)=O + [H]	349.7
C-H	C#C[C]=C=CCS(C)=O + [H]	345.6
C-C	[CH]=C=CC#C + [CH2]S(C)=O	315.5
C-S	C#CC=C=CC[S]=O + [CH3]	233.6
C-S	C#CC=C=C[CH2] + C[S]=O	178.3

## C#CCC=C=CC=O

bond	radicals formed	enthalpy of homolysis (kJ/mol)
C-H	[C]#CCC=C=CC=O + [H]	559.0
C-C	[C]#C + [CH2]C=C=CC=O	465.6
C-H	C#CCC=C=[C]C=O + [H]	386.7
C-H	C#CCC=C=C[C]=O + [H]	382.6
C-H	C#CC[C]=C=CC=O + [H]	365.6
C-H	C#C[CH]C=C=CC=O + [H]	334.1
C-C	[CH]=C=CCC#C + [CH]=O	318.3
C-C	C#C[CH2] + [CH]=C=CC=O	273.8

## C#CCC=C=CCC=O

bond	radicals formed	enthalpy of homolysis (kJ/mol)
C-H	[C]#CCC=C=CCC=O + [H]	557.9
C-C	[C]#C + [CH2]C=C=CCC=O	466.1
C-H	C#CC[C]=C=CCC=O + [H]	375.8
C-H	C#CCC=C=CC[C]=O + [H]	372.8
C-H	C#CCC=C=[C]CC=O + [H]	372.4
C-H	C#CCC=C=C[CH]C=O + [H]	336.6
C-H	C#C[CH]C=C=CCC=O + [H]	332.4
C-C	[CH]=C=CCC#C + [CH2]C=O	301.5
C-C	C#CCC=C=C[CH2] + [CH]=O	294.1
C-C	C#C[CH2] + [CH]=C=CCC=O	279.6

## C#CCCC=C=C

bond	radicals formed	enthalpy of homolysis (kJ/mol)
C-H	[C]#CCCC=C=C + [H]	557.5
C-C	[C]#C + [CH2]CC=C=C	525.8
C-H	[CH]=C=CCCC#C + [H]	377.2
C-H	C#C[CH]CC=C=C + [H]	375.4
C-H	C#CCC[C]=C=C + [H]	370.0
C-H	C#CC[CH]C=C=C + [H]	366.6
C-C	C#CC[CH2] + [CH]=C=C	337.0
C-C	C#C[CH2] + [CH2]C=C=C	276.5